## Bond dissociation enthalpies, computed (isolated molecules, 298.15 K, from a machine-learned potential, ±2 kJ/mol)

### COC1CCCC(F)C1

{"bond": "C-F", "radicals_formed": "COC1C[CH]CCC1 + fluorine atom, [F]", "bond_dissociation_enthalpy_kj_per_mol": 482}
{"bond": "C-H", "radicals_formed": "COC1[CH]C(F)CCC1 + hydrogen atom, [H]", "bond_dissociation_enthalpy_kj_per_mol": 422}
{"bond": "C-H", "radicals_formed": "COC1CC[CH]C(F)C1 + hydrogen atom, [H]", "bond_dissociation_enthalpy_kj_per_mol": 420}
{"bond": "C-H", "radicals_formed": "COC1[CH]CCC(F)C1 + hydrogen atom, [H]", "bond_dissociation_enthalpy_kj_per_mol": 417}
{"bond": "C-H", "radicals_formed": "COC1C[CH]CC(F)C1 + hydrogen atom, [H]", "bond_dissociation_enthalpy_kj_per_mol": 416}
{"bond": "C-H", "radicals_formed": "COC1CCC[C](F)C1 + hydrogen atom, [H]", "bond_dissociation_enthalpy_kj_per_mol": 412}
{"bond": "C-H", "radicals_formed": "[CH2]OC1CCCC(F)C1 + hydrogen atom, [H]", "bond_dissociation_enthalpy_kj_per_mol": 399}
{"bond": "C-H", "radicals_formed": "CO[C]1CCCC(F)C1 + hydrogen atom, [H]", "bond_dissociation_enthalpy_kj_per_mol": 398}
{"bond": "C-O", "radicals_formed": "methoxy radical, C[O] + FC1C[CH]CCC1", "bond_dissociation_enthalpy_kj_per_mol": 361}
{"bond": "C-O", "radicals_formed": "methyl radical, [CH3] + [O]C1CCCC(F)C1", "bond_dissociation_enthalpy_kj_per_mol": 351}

### CCCN=CC[N+](=O)[O-]

{"bond": "C-H", "radicals_formed": "[CH2]CCN=CC[N+](=O)[O-] + hydrogen atom, [H]", "bond_dissociation_enthalpy_kj_per_mol": 427}
{"bond": "C-H", "radicals_formed": "C[CH]CN=CC[N+](=O)[O-] + hydrogen atom, [H]", "bond_dissociation_enthalpy_kj_per_mol": 418}
{"bond": "C-H", "radicals_formed": "CCCN=[C]C[N+](=O)[O-] + hydrogen atom, [H]", "bond_dissociation_enthalpy_kj_per_mol": 412}
{"bond": "C-C", "radicals_formed": "methyl radical, [CH3] + [CH2]CN=CC[N+](=O)[O-]", "bond_dissociation_enthalpy_kj_per_mol": 380}
{"bond": "C-C", "radicals_formed": "[CH]=NCCC + [CH2][N+](=O)[O-]", "bond_dissociation_enthalpy_kj_per_mol": 370}
{"bond": "C-H", "radicals_formed": "CCCN=C[CH][N+](=O)[O-] + hydrogen atom, [H]", "bond_dissociation_enthalpy_kj_per_mol": 369}
{"bond": "C-H", "radicals_formed": "CC[CH]N=CC[N+](=O)[O-] + hydrogen atom, [H]", "bond_dissociation_enthalpy_kj_per_mol": 358}
{"bond": "C-N", "radicals_formed": "[CH2]CC + [N]=CC[N+](=O)[O-]", "bond_dissociation_enthalpy_kj_per_mol": 327}
{"bond": "C-C", "radicals_formed": "ethyl radical, [CH2]C + [CH2]N=CC[N+](=O)[O-]", "bond_dissociation_enthalpy_kj_per_mol": 325}
{"bond": "C-N", "radicals_formed": "[CH2]C=NCCC + O=[N+][O-]", "bond_dissociation_enthalpy_kj_per_mol": 201}

### CSN1CCOC(C)C1

{"bond": "C-H", "radicals_formed": "[CH2]C1CN(SC)CCO1 + hydrogen atom, [H]", "bond_dissociation_enthalpy_kj_per_mol": 430}
{"bond": "C-H", "radicals_formed": "CSN1C[CH]OC(C)C1 + hydrogen atom, [H]", "bond_dissociation_enthalpy_kj_per_mol": 408}
{"bond": "C-H", "radicals_formed": "CSN1CCO[C](C)C1 + hydrogen atom, [H]", "bond_dissociation_enthalpy_kj_per_mol": 403}
{"bond": "C-H", "radicals_formed": "[CH2]SN1CCOC(C)C1 + hydrogen atom, [H]", "bond_dissociation_enthalpy_kj_per_mol": 394}
{"bond": "C-H", "radicals_formed": "CSN1[CH]C(C)OCC1 + hydrogen atom, [H]", "bond_dissociation_enthalpy_kj_per_mol": 393}
{"bond": "C-H", "radicals_formed": "CSN1[CH]COC(C)C1 + hydrogen atom, [H]", "bond_dissociation_enthalpy_kj_per_mol": 393}
{"bond": "C-C", "radicals_formed": "CSN1C[CH]OCC1 + methyl radical, [CH3]", "bond_dissociation_enthalpy_kj_per_mol": 377}
{"bond": "N-S", "radicals_formed": "C[S] + CC1C[N]CCO1", "bond_dissociation_enthalpy_kj_per_mol": 258}
{"bond": "C-S", "radicals_formed": "methyl radical, [CH3] + CC1CN([S])CCO1", "bond_dissociation_enthalpy_kj_per_mol": 244}

### CC(=O)ON=CN(C)C

{"bond": "C-H", "radicals_formed": "CC(=O)ON=[C]N(C)C + hydrogen atom, [H]", "bond_dissociation_enthalpy_kj_per_mol": 437}
{"bond": "C-H", "radicals_formed": "[CH2]C(=O)ON=CN(C)C + hydrogen atom, [H]", "bond_dissociation_enthalpy_kj_per_mol": 412}
{"bond": "C-N", "radicals_formed": "[CH]=NOC(C)=O + C[N]C", "bond_dissociation_enthalpy_kj_per_mol": 398}
{"bond": "C-H", "radicals_formed": "[CH2]N(C)C=NOC(C)=O + hydrogen atom, [H]", "bond_dissociation_enthalpy_kj_per_mol": 385}
{"bond": "C-C", "radicals_formed": "methyl radical, [CH3] + CN(C)C=NO[C]=O", "bond_dissociation_enthalpy_kj_per_mol": 381}
{"bond": "C-O", "radicals_formed": "acetyl radical, C[C]=O + CN(C)C=N[O]", "bond_dissociation_enthalpy_kj_per_mol": 325}
{"bond": "C-N", "radicals_formed": "C[N]C=NOC(C)=O + methyl radical, [CH3]", "bond_dissociation_enthalpy_kj_per_mol": 310}
{"bond": "N-O", "radicals_formed": "CC([O])=O + CN(C)C=[N]", "bond_dissociation_enthalpy_kj_per_mol": 221}